Distorted molecules, computed positions (Å), relaxed positions (Å), forces (eV/Å, ±0.009) and work on the way back, half of force times distance (eV). Atoms in the order of the SMILES, hydrogens last

**CP(C)[C@@H]1O[C@@H]1c1ccc(N)cc1**

| atom | x (Å) | y (Å) | z (Å) | x0 (Å) | y0 (Å) | z0 (Å) | Fx (eV/Å) | Fy (eV/Å) | Fz (eV/Å) | work (eV) |
| --- | --- | --- | --- | --- | --- | --- | --- | --- | --- | --- |
| C1 | 1.471 | 1.757 | 1.448 | 1.469 | 1.761 | 1.403 | -2.196 | 0.028 | 1.584 | -0.033 |
| P2 | -0.115 | 2.141 | 0.681 | -0.177 | 2.094 | 0.653 | -1.273 | -0.780 | 0.652 | 0.049 |
| C3 | -0.047 | 3.928 | 0.631 | -0.148 | 3.933 | 0.671 | -8.706 | -1.009 | 3.703 | 0.511 |
| C4 | 0.343 | 1.829 | -1.007 | 0.347 | 1.857 | -1.086 | 1.154 | 2.349 | -2.039 | 0.116 |
| O5 | -0.663 | 1.531 | -2.025 | -0.654 | 1.485 | -2.049 | -0.842 | -0.062 | 0.376 | -0.007 |
| C6 | 0.304 | 0.581 | -1.697 | 0.346 | 0.526 | -1.724 | 0.554 | -3.086 | -1.384 | 0.115 |
| C7 | -0.148 | -0.735 | -1.111 | -0.076 | -0.714 | -1.025 | 2.463 | -0.666 | 1.788 | 0.159 |
| C8 | 0.874 | -1.793 | -0.794 | 0.846 | -1.742 | -0.840 | -1.873 | 3.174 | -2.236 | 0.159 |
| C9 | 0.523 | -2.932 | -0.194 | 0.496 | -2.904 | -0.167 | -2.841 | 1.131 | 1.151 | 0.070 |
| C10 | -0.809 | -3.023 | 0.358 | -0.800 | -3.070 | 0.325 | -1.745 | -1.832 | 0.294 | 0.030 |
| N11 | -1.166 | -4.197 | 1.132 | -1.145 | -4.211 | 1.050 | 0.590 | -0.878 | -1.171 | 0.060 |
| C12 | -1.852 | -2.110 | 0.142 | -1.728 | -2.044 | 0.129 | 10.576 | 2.815 | -3.985 | 0.775 |
| C13 | -1.362 | -0.861 | -0.536 | -1.369 | -0.882 | -0.538 | -3.434 | -2.305 | 0.842 | 0.035 |
| H14 | 1.645 | 0.725 | 1.388 | 1.671 | 0.692 | 1.356 | 0.115 | -1.504 | 0.316 | 0.021 |
| H15 | 1.396 | 2.124 | 2.475 | 1.453 | 2.061 | 2.450 | 0.198 | -0.366 | -0.017 | 0.017 |
| H16 | 2.235 | 2.222 | 0.983 | 2.269 | 2.302 | 0.894 | 2.671 | 1.748 | -1.535 | 0.184 |
| H17 | -0.261 | 4.343 | 1.677 | -0.296 | 4.284 | 1.692 | 0.514 | -0.659 | -1.250 | 0.001 |
| H18 | 0.753 | 4.287 | 0.299 | 0.792 | 4.335 | 0.290 | 6.672 | 3.140 | -2.963 | 0.219 |
| H19 | -0.981 | 4.294 | 0.064 | -0.970 | 4.312 | 0.065 | 1.570 | -0.509 | 0.485 | 0.004 |
| H20 | 0.999 | 2.566 | -1.562 | 1.064 | 2.582 | -1.474 | -0.125 | -0.605 | 1.322 | 0.049 |
| H21 | 1.039 | 0.370 | -2.494 | 1.079 | 0.378 | -2.512 | -0.155 | 0.501 | 0.368 | -0.004 |
| H22 | 1.840 | -1.635 | -1.217 | 1.853 | -1.636 | -1.225 | 0.632 | -0.101 | -0.114 | 0.005 |
| H23 | 1.230 | -3.671 | -0.089 | 1.227 | -3.690 | -0.025 | 1.199 | -1.754 | 0.543 | 0.032 |
| H24 | -2.176 | -4.448 | 1.046 | -2.128 | -4.426 | 1.040 | 1.425 | 0.372 | 0.028 | 0.038 |
| H25 | -0.579 | -5.021 | 0.836 | -0.592 | -5.024 | 0.832 | -1.062 | 1.191 | 0.566 | 0.004 |
| H26 | -2.712 | -2.194 | 0.522 | -2.737 | -2.161 | 0.503 | -6.497 | -0.610 | 2.764 | 0.045 |
| H27 | -2.147 | -0.124 | -0.677 | -2.093 | -0.095 | -0.688 | 0.417 | 0.274 | -0.093 | 0.016 |

Sum of the work: 2.669 eV. Energy above the relaxed shape: 2.545 eV

**C1=CN(c2ccncc2)C=CN1**

| atom | x (Å) | y (Å) | z (Å) | x0 (Å) | y0 (Å) | z0 (Å) | Fx (eV/Å) | Fy (eV/Å) | Fz (eV/Å) | work (eV) |
| --- | --- | --- | --- | --- | --- | --- | --- | --- | --- | --- |
| C1 | 0.773 | 0.184 | -2.673 | 0.773 | 0.184 | -2.673 | 0.214 | 1.009 | -0.823 | 0.000 |
| C2 | 0.378 | -0.535 | -1.620 | 0.378 | -0.535 | -1.620 | 0.010 | 0.388 | 0.061 | 0.000 |
| N3 | -0.167 | 0.120 | -0.493 | -0.167 | 0.120 | -0.493 | -0.114 | -0.040 | 0.030 | 0.000 |
| C4 | -0.101 | -0.405 | 0.776 | -0.101 | -0.405 | 0.776 | -0.018 | 0.013 | -0.013 | 0.000 |
| C5 | -0.671 | 0.249 | 1.879 | -0.671 | 0.249 | 1.879 | -0.001 | 0.019 | -0.032 | 0.000 |
| C6 | -0.585 | -0.339 | 3.130 | -0.585 | -0.339 | 3.130 | -0.003 | 0.011 | 0.027 | 0.000 |
| N7 | 0.013 | -1.504 | 3.391 | 0.013 | -1.504 | 3.391 | 0.016 | -0.033 | -0.025 | 0.000 |
| C8 | 0.567 | -2.109 | 2.335 | 0.567 | -2.109 | 2.335 | -0.008 | 0.012 | -0.001 | 0.000 |
| C9 | 0.546 | -1.621 | 1.039 | 0.546 | -1.621 | 1.039 | 0.004 | -0.007 | 0.049 | 0.000 |
| C10 | -0.785 | 1.358 | -0.782 | -0.785 | 1.358 | -0.782 | 0.364 | -0.184 | -0.173 | 0.000 |
| C11 | -0.380 | 2.063 | -1.841 | -0.380 | 2.063 | -1.841 | 0.644 | 0.341 | -1.133 | 0.000 |
| N12 | 0.666 | 1.621 | -2.729 | 0.661 | 1.586 | -2.656 | -1.183 | -3.476 | 6.241 | 0.292 |
| H13 | 1.155 | -0.278 | -3.568 | 1.155 | -0.278 | -3.568 | -0.005 | -0.147 | 0.029 | 0.000 |
| H14 | 0.396 | -1.612 | -1.625 | 0.396 | -1.612 | -1.625 | 0.048 | 0.037 | -0.025 | 0.000 |
| H15 | -1.157 | 1.208 | 1.784 | -1.157 | 1.208 | 1.784 | 0.008 | -0.015 | 0.003 | 0.000 |
| H16 | -1.025 | 0.169 | 3.980 | -1.025 | 0.169 | 3.980 | -0.004 | 0.001 | -0.004 | 0.000 |
| H17 | 1.070 | -3.047 | 2.536 | 1.070 | -3.047 | 2.536 | -0.004 | 0.005 | -0.001 | 0.000 |
| H18 | 1.051 | -2.174 | 0.263 | 1.051 | -2.174 | 0.263 | 0.004 | -0.012 | -0.014 | 0.000 |
| H19 | -1.616 | 1.671 | -0.174 | -1.616 | 1.671 | -0.174 | 0.012 | 0.049 | 0.004 | 0.000 |
| H20 | -0.849 | 2.992 | -2.119 | -0.849 | 2.992 | -2.119 | -0.117 | 0.038 | 0.097 | 0.000 |
| H21 | 0.728 | 2.025 | -3.557 | 0.728 | 2.025 | -3.557 | 0.136 | 1.989 | -4.300 | 0.000 |

Sum of the work: 0.292 eV. Energy above the relaxed shape: 0.273 eV

**CC[C@@](O)(C[N+](=O)[O-])OC**

| atom | x (Å) | y (Å) | z (Å) | x0 (Å) | y0 (Å) | z0 (Å) | Fx (eV/Å) | Fy (eV/Å) | Fz (eV/Å) | work (eV) |
| --- | --- | --- | --- | --- | --- | --- | --- | --- | --- | --- |
| C1 | -2.216 | -0.044 | -0.038 | -2.216 | -0.044 | -0.038 | 0.073 | -0.020 | -0.004 | 0.000 |
| C2 | -1.083 | 0.115 | 0.964 | -1.083 | 0.115 | 0.964 | -0.214 | -0.374 | 0.612 | 0.000 |
| C3 | 0.314 | -0.068 | 0.379 | 0.314 | -0.068 | 0.379 | -1.393 | -3.224 | 5.393 | 0.000 |
| O4 | 1.206 | 0.288 | 1.394 | 1.206 | 0.288 | 1.394 | 0.405 | -0.116 | 0.984 | 0.000 |
| C5 | 0.519 | -1.513 | -0.072 | 0.519 | -1.513 | -0.072 | -0.016 | -0.674 | 0.417 | 0.000 |
| N6 | 1.830 | -1.674 | -0.766 | 1.830 | -1.674 | -0.766 | -0.080 | 0.012 | 0.073 | 0.000 |
| O7 | 1.833 | -2.179 | -1.871 | 1.833 | -2.179 | -1.871 | 0.004 | 0.009 | -0.030 | 0.000 |
| O8 | 2.834 | -1.301 | -0.164 | 2.834 | -1.301 | -0.164 | 0.041 | -0.006 | -0.025 | 0.000 |
| O9 | 0.498 | 0.591 | -0.655 | 0.524 | 0.680 | -0.796 | 1.458 | 6.457 | -8.184 | 0.883 |
| C10 | 0.433 | 2.088 | -0.636 | 0.433 | 2.088 | -0.636 | -0.226 | -1.310 | 1.032 | 0.000 |
| H11 | -2.280 | -1.060 | -0.426 | -2.280 | -1.060 | -0.426 | -0.005 | -0.001 | -0.005 | 0.000 |
| H12 | -2.089 | 0.626 | -0.887 | -2.089 | 0.626 | -0.887 | -0.019 | -0.003 | -0.014 | 0.000 |
| H13 | -3.168 | 0.182 | 0.436 | -3.168 | 0.182 | 0.436 | -0.028 | 0.021 | 0.000 | 0.000 |
| H14 | -1.189 | -0.590 | 1.790 | -1.189 | -0.590 | 1.790 | -0.114 | 0.045 | 0.032 | 0.000 |
| H15 | -1.103 | 1.108 | 1.412 | -1.103 | 1.108 | 1.412 | 0.015 | 0.009 | 0.002 | 0.000 |
| H16 | 2.081 | -0.015 | 1.117 | 2.081 | -0.015 | 1.117 | -0.031 | 0.015 | 0.033 | 0.000 |
| H17 | -0.233 | -1.822 | -0.787 | -0.233 | -1.822 | -0.787 | -0.012 | 0.015 | -0.012 | 0.000 |
| H18 | 0.545 | -2.172 | 0.792 | 0.545 | -2.172 | 0.792 | 0.016 | -0.078 | -0.032 | 0.000 |
| H19 | 1.051 | 2.427 | 0.193 | 1.051 | 2.427 | 0.193 | -0.059 | 0.017 | -0.076 | 0.000 |
| H20 | -0.599 | 2.405 | -0.472 | -0.599 | 2.405 | -0.472 | 0.101 | -0.115 | -0.035 | 0.000 |
| H21 | 0.793 | 2.520 | -1.563 | 0.793 | 2.520 | -1.563 | 0.082 | -0.680 | -0.160 | 0.000 |

Sum of the work: 0.883 eV. Energy above the relaxed shape: 0.769 eV

**CC/C=C(\O)Cc1ccc([N+](=O)[O-])cc1**

| atom | x (Å) | y (Å) | z (Å) | x0 (Å) | y0 (Å) | z0 (Å) | Fx (eV/Å) | Fy (eV/Å) | Fz (eV/Å) | work (eV) |
| --- | --- | --- | --- | --- | --- | --- | --- | --- | --- | --- |
| C1 | 0.447 | -0.888 | 3.573 | 0.488 | -0.868 | 3.608 | 2.538 | -1.389 | -0.630 | 0.027 |
| C2 | -0.435 | -1.671 | 2.625 | -0.413 | -1.654 | 2.657 | 0.903 | 0.507 | 0.084 | 0.016 |
| C3 | -0.207 | -1.291 | 1.231 | -0.205 | -1.249 | 1.230 | -0.303 | 2.341 | -0.530 | 0.049 |
| C4 | 0.383 | -2.044 | 0.304 | 0.304 | -2.013 | 0.260 | -1.345 | 3.277 | -2.495 | 0.159 |
| O5 | 0.642 | -3.299 | 0.358 | 0.689 | -3.317 | 0.410 | 0.888 | -5.295 | 5.141 | 0.202 |
| C6 | 0.619 | -1.658 | -1.174 | 0.546 | -1.590 | -1.161 | -5.438 | 2.400 | 0.313 | 0.282 |
| C7 | 0.128 | -0.051 | -1.493 | 0.215 | -0.154 | -1.441 | 8.178 | -8.436 | 3.428 | 0.879 |
| C8 | -1.087 | 0.072 | -1.860 | -1.052 | 0.207 | -1.901 | 0.713 | 10.513 | -1.064 | 0.744 |
| C9 | -1.366 | 1.492 | -2.119 | -1.375 | 1.536 | -2.133 | 2.992 | -4.181 | 2.590 | -0.124 |
| C10 | -0.391 | 2.350 | -1.716 | -0.408 | 2.501 | -1.898 | -2.212 | 5.077 | -2.616 | 0.640 |
| N11 | -0.684 | 3.886 | -2.053 | -0.738 | 3.910 | -2.143 | 0.816 | 1.746 | 0.036 | -0.003 |
| O12 | -1.789 | 4.067 | -2.555 | -1.862 | 4.167 | -2.550 | 1.018 | 0.346 | 0.500 | -0.019 |
| O13 | 0.194 | 4.851 | -1.856 | 0.131 | 4.741 | -1.925 | -2.759 | -3.751 | -0.418 | 0.308 |
| C14 | 0.893 | 2.176 | -1.510 | 0.861 | 2.180 | -1.443 | 4.887 | -3.642 | 3.313 | 0.026 |
| C15 | 1.229 | 0.738 | -1.246 | 1.163 | 0.845 | -1.217 | -4.204 | 6.143 | -2.297 | 0.434 |
| H16 | 0.329 | -1.331 | 4.538 | 0.308 | -1.146 | 4.646 | -0.500 | 0.702 | 1.093 | 0.129 |
| H17 | 1.569 | -1.071 | 3.408 | 1.537 | -1.048 | 3.379 | -1.456 | 0.067 | -0.348 | 0.029 |
| H18 | 0.346 | 0.160 | 3.423 | 0.305 | 0.202 | 3.507 | -0.495 | 0.854 | 0.611 | 0.054 |
| H19 | -1.440 | -1.566 | 2.954 | -1.458 | -1.487 | 2.931 | -1.068 | 0.228 | 0.008 | 0.019 |
| H20 | -0.211 | -2.690 | 2.749 | -0.242 | -2.724 | 2.804 | 0.239 | -1.655 | 0.366 | 0.034 |
| H21 | -0.424 | -0.203 | 1.024 | -0.459 | -0.229 | 0.971 | 0.392 | -1.386 | -0.130 | 0.015 |
| H22 | 0.568 | -3.644 | 1.407 | 0.519 | -3.590 | 1.314 | 0.229 | 1.285 | -4.153 | 0.222 |
| H23 | 1.608 | -1.798 | -1.393 | 1.596 | -1.784 | -1.390 | 2.373 | -0.434 | -0.962 | -0.019 |
| H24 | -0.123 | -2.264 | -1.829 | -0.037 | -2.245 | -1.811 | 1.649 | 0.488 | 1.087 | 0.085 |
| H25 | -1.803 | -0.509 | -2.021 | -1.792 | -0.562 | -2.074 | -5.298 | -5.547 | -1.219 | 0.150 |
| H26 | -2.208 | 1.681 | -2.586 | -2.348 | 1.833 | -2.491 | -3.920 | 1.771 | -1.761 | 0.325 |
| H27 | 1.622 | 2.982 | -1.240 | 1.582 | 2.964 | -1.275 | -1.050 | -0.696 | -0.684 | 0.039 |
| H28 | 2.166 | 0.541 | -0.908 | 2.146 | 0.572 | -0.858 | 2.235 | -1.334 | 0.736 | -0.025 |

Sum of the work: 4.679 eV. Energy above the relaxed shape: 4.919 eV